Calculated positions (Å), relaxed molecules. Atoms in the order of the SMILES, hydrogens last

# C=C[C@H](OC/C=C/C(=C)C)[S@](C)=O

Double bonds: C1=C2, C6=C7, C8=C9, S11=O13

Angles: C1–C2–C3 124°, C2–C3–O4 113°, C2–C3–S11 111°, O4–C3–S11 108°, C3–O4–C5 114°, O4–C5–C6 112°, C5–C6–C7 123°, C6–C7–C8 125°, C7–C8–C9 119°, C7–C8–C10 119°, C9–C8–C10 122°, C3–S11–C12 97°, C3–S11–O13 106°, C12–S11–O13 107°

C3 [C@H]: H17, O4, S11 anticlockwise seen from C2
C6=C7 E: C5 and C8 on opposite sides

atom x y z
C1 -2.531 1.491 2.722
C2 -2.496 0.973 1.496
C3 -1.239 0.605 0.788
O4 -0.085 0.953 1.499
C5 0.866 -0.113 1.620
C6 1.409 -0.546 0.300
C7 1.245 -1.785 -0.182
C8 1.730 -2.258 -1.476
C9 1.514 -3.532 -1.835
C10 2.446 -1.291 -2.370
S11 -1.152 1.420 -0.877
C12 -1.227 3.110 -0.281
O13 -2.442 1.131 -1.554
H14 -3.472 1.739 3.188
H15 -1.621 1.667 3.279
H16 -3.402 0.804 0.928
H17 -1.250 -0.456 0.520
H18 1.648 0.297 2.256
H19 0.402 -0.958 2.138
H20 1.931 0.207 -0.279
H21 0.708 -2.512 0.420
H22 1.854 -3.914 -2.788
H23 0.993 -4.215 -1.179
H24 3.350 -0.915 -1.892
H25 1.813 -0.431 -2.595
H26 2.724 -1.767 -3.307
H27 -0.411 3.269 0.421
H28 -2.192 3.276 0.192
H29 -1.113 3.749 -1.153

# C#CC[C@H](CN)OC(C)=O

Double bond: C8=O10
Triple bond: C1#C2

Angles: C1–C2–C3 179°, C2–C3–C4 112°, C3–C4–C5 114°, C3–C4–O7 108°, C5–C4–O7 106°, C4–C5–N6 116°, C4–O7–C8 117°, O7–C8–C9 111°, O7–C8–O10 124°, C9–C8–O10 126°

C4 [C@H]: H14, C5, O7 anticlockwise seen from C3

atom x y z
C1 3.669 0.662 -0.309
C2 2.605 0.232 0.056
C3 1.298 -0.271 0.471
C4 0.198 0.124 -0.511
C5 0.050 1.625 -0.716
N6 -0.190 2.420 0.476
O7 -1.063 -0.334 0.015
C8 -1.362 -1.634 -0.182
C9 -2.700 -1.969 0.404
O10 -0.634 -2.406 -0.751
H11 4.613 1.033 -0.624
H12 1.050 0.121 1.459
H13 1.329 -1.357 0.543
H14 0.375 -0.366 -1.468
H15 0.954 1.991 -1.202
H16 -0.777 1.781 -1.409
H17 0.621 2.426 1.078
H18 -0.963 2.039 1.006
H19 -2.673 -1.812 1.480
H20 -2.940 -3.002 0.186
H21 -3.459 -1.308 -0.007

# OB(O)/C=C/C=C\C=C/S

Double bonds: C4=C5, C6=C7, C8=C9

Angles: O1–B2–O3 124°, O1–B2–C4 118°, O3–B2–C4 119°, B2–C4–C5 123°, C4–C5–C6 124°, C5–C6–C7 126°, C6–C7–C8 126°, C7–C8–C9 124°, C8–C9–S10 124°

C4=C5 E: B2 and C6 on opposite sides
C6=C7 Z: C5 and C8 on the same side
C8=C9 Z: C7 and S10 on the same side

atom x y z
O1 1.118 4.127 -1.564
B2 0.995 3.045 -0.734
O3 1.509 3.000 0.536
C4 0.233 1.807 -1.269
C5 0.060 0.688 -0.537
C6 -0.647 -0.481 -1.015
C7 -0.848 -1.625 -0.323
C8 -0.411 -1.886 1.029
C9 -0.576 -3.059 1.667
S10 -1.299 -4.475 0.925
H11 1.600 4.869 -1.199
H12 1.969 3.790 0.816
H13 -0.181 1.832 -2.272
H14 0.474 0.662 0.465
H15 -1.041 -0.418 -2.022
H16 -1.392 -2.420 -0.819
H17 0.081 -1.097 1.581
H18 -0.231 -3.184 2.682
H19 -1.412 -5.177 2.055